**Isomers (calculated, gas phase, 298.15 K)**

C5H4F4 (±0.018 eV)

{"isomer": "C=C(F)/C=C/C(F)(F)F", "relative_enthalpy_ev": 0.000}
{"isomer": "FCC#CCC(F)(F)F", "relative_enthalpy_ev": 0.816}
{"isomer": "FC=C=CCC(F)(F)F", "relative_enthalpy_ev": 0.844}
{"isomer": "FC(F)C=C=CC(F)F", "relative_enthalpy_ev": 1.015}
{"isomer": "FC(F)C#CCC(F)F", "relative_enthalpy_ev": 1.148}

C16H28N4O2 (±0.014 eV)

{"isomer": "OC[C@]1(/C=N/O)CCC[C@@H](/N=N/[C@H]2CC[C@@H]3CNC[C@H]3C2)C1", "relative_enthalpy_ev": 0.000}
{"isomer": "OC[C@]1(/C=N/O)CCC[C@H](/N=N/[C@H]2CC[C@H]3CNC[C@@H]3C2)C1", "relative_enthalpy_ev": 0.133}

C11H10S (±0.01 eV)

{"isomer": "C#Cc1cccc(/C=C/SC)c1", "relative_enthalpy_ev": 0.000}
{"isomer": "C#Cc1cccc(/C=C\\SC)c1", "relative_enthalpy_ev": 0.014}

C7H15ClN2O (±0.009 eV)

{"isomer": "CC[C@]1(N)CC[C@](Cl)(CO)N1", "relative_enthalpy_ev": 0.000}
{"isomer": "CC[C@]1(N)CC[C@@](Cl)(CO)N1", "relative_enthalpy_ev": 0.084}

C10H20N2O4S (±0.012 eV)

{"isomer": "COC(=O)[C@]1(N)CCCS[C@H]1[C@@H](OC)[C@H](N)O", "relative_enthalpy_ev": 0.000}
{"isomer": "COC(=O)[C@]1(N)CCCS[C@H]1[C@@H](OC)[C@@H](N)O", "relative_enthalpy_ev": 0.025}
{"isomer": "COC(=O)[C@]1(N)CCCS[C@@H]1[C@H](OC)[C@@H](N)O", "relative_enthalpy_ev": 0.087}
{"isomer": "COC(=O)[C@]1(N)CCCS[C@@H]1[C@H](OC)[C@H](N)O", "relative_enthalpy_ev": 0.128}

C12H13N3O4S (±0.013 eV)

{"isomer": "O=C(OCc1cncnc1[N+](=O)[O-])[C@H]1C[C@H]2CCS[C@H]21", "relative_enthalpy_ev": 0.000}
{"isomer": "O=C(OCc1cncnc1[N+](=O)[O-])[C@H]1C[C@@H]2CCS[C@@H]21", "relative_enthalpy_ev": 0.123}
{"isomer": "O=C(OCc1cncnc1[N+](=O)[O-])[C@H]1C[C@H]2CCS[C@@H]21", "relative_enthalpy_ev": 0.922}

C10H14F2O (±0.02 eV)

{"isomer": "O=C1[C@H](C(F)F)CC[C@H]1C1CCC1", "relative_enthalpy_ev": 0.000}
{"isomer": "C=C/C=C(\\C(=O)C(F)F)C(C)(C)C", "relative_enthalpy_ev": 0.691}
{"isomer": "C=CO[C@H](/C=C/C(F)F)C1CCC1", "relative_enthalpy_ev": 1.672}

C20H38ClN3 (±0.015 eV)

{"isomer": "N[C@H]1C[C@H]2CC[C@H](CC[C@@H](CCl)C3CCNCC3)CC[C@@H]2[C@@H](N)C1", "relative_enthalpy_ev": 0.000}
{"isomer": "N[C@H]1C[C@H]2CC[C@H](CC[C@H](CCl)C3CCNCC3)CC[C@@H]2[C@@H](N)C1", "relative_enthalpy_ev": 0.021}
{"isomer": "N[C@H]1C[C@H]2CC[C@H](CC[C@H](CCl)C3CCNCC3)CC[C@@H]2[C@H](N)C1", "relative_enthalpy_ev": 0.037}
{"isomer": "N[C@H]1C[C@H]2CC[C@@H](CC[C@H](CCl)C3CCNCC3)CC[C@H]2[C@H](N)C1", "relative_enthalpy_ev": 0.391}